## Reaction enthalpies from bond strengths, computed (isolated molecules, 298.15 K, bond dissociation enthalpies in kJ/mol, ±3 kJ/mol)

COC(Cc1ccc(Cl)cc1)=NCN(C)C + Cl -> COC(Cc1ccc(Cl)cc1Cl)=NCN(C)C + [H][H]; broken C-H in COC(Cc1ccc(Cl)cc1)=NCN(C)C 472, Cl-H in Cl 431; formed C-Cl in COC(Cc1ccc(Cl)cc1Cl)=NCN(C)C 403, H-H in [H][H] 435; ΔH 903 - 838 = 65 kJ/mol

COC(Cc1ccc(N)cc1)=NCC(C)=O + S -> Nc1ccc(S)cc1 + COC(C)=NCC(C)=O; broken C-C in COC(Cc1ccc(N)cc1)=NCC(C)=O 413, S-H in S 380; formed C-S in Nc1ccc(S)cc1 370, C-H in COC(C)=NCC(C)=O 401; ΔH 793 - 771 = 22 kJ/mol